**Conformers, computed (isolated molecules, atoms numbered as in the SMILES, hydrogens last, ±0.004 eV)**

Sc1ccn[nH]1:

{"conformer": "1", "shape": "H7-S1-C2-C3 -93°", "delta_e_ev": 0.000}
{"conformer": "2", "shape": "H7-S1-C2-C3 -1°", "delta_e_ev": 0.094}

[SiH3]c1cc(C2CC2)n[nH]1:

{"conformer": "1", "shape": "C3-C4-C5-C6 -145°", "delta_e_ev": 0.000}
{"conformer": "2", "shape": "C3-C4-C5-C6 -35°", "delta_e_ev": 0.012}

c1c(C2CC2)n[nH]c1[C@H]1CO1:

{"conformer": "1", "shape": "C1-C2-C3-C4 146°; N7-C8-C9-C10 -57°", "delta_e_ev": 0.000}
{"conformer": "2", "shape": "C1-C2-C3-C4 -36°; N7-C8-C9-C10 -57°", "delta_e_ev": 0.013}
{"conformer": "3", "shape": "C1-C2-C3-C4 -146°; N7-C8-C9-C10 127°", "delta_e_ev": 0.086}

c1cc(-c2cc(C3CCC3)n[nH]2)ccn1:

{"conformer": "1", "shape": "C2-C3-C4-C5 -154°; C5-C6-C7-C8 56°", "delta_e_ev": 0.000}
{"conformer": "2", "shape": "C2-C3-C4-C5 25°; C5-C6-C7-C8 -122°", "delta_e_ev": 0.004}
{"conformer": "3", "shape": "C2-C3-C4-C5 152°; C5-C6-C7-C8 46°", "delta_e_ev": 0.033}
{"conformer": "4", "shape": "C2-C3-C4-C5 -152°; C5-C6-C7-C8 -69°", "delta_e_ev": 0.049}

c1cc(-c2cc([C@H]3CO3)[nH]n2)ccn1:

{"conformer": "1", "shape": "C2-C3-C4-C5 2°; C5-C6-C7-C8 120°", "delta_e_ev": 0.000}
{"conformer": "2", "shape": "C2-C3-C4-C5 -10°; C5-C6-C7-C8 118°", "delta_e_ev": 0.002}
{"conformer": "3", "shape": "C2-C3-C4-C5 168°; C5-C6-C7-C8 -52°", "delta_e_ev": 0.089}

c1cc(C2CCC2)[nH]n1:

{"conformer": "1", "shape": "C2-C3-C4-C5 52°", "delta_e_ev": 0.000}
{"conformer": "2", "shape": "C2-C3-C4-C5 127°", "delta_e_ev": 0.004}
{"conformer": "3", "shape": "C2-C3-C4-C5 165°", "delta_e_ev": 0.066}